Calculated isomers of C8H13N (gas phase, 298.15 K, ±0.018 eV)

isomer           enthalpy above the lowest of these (eV)
C=CC/N=C/C1CCC1  0.000
NCCC#CCC1CC1     0.536
C=CCC#CCN(C)C    0.801